# Isomers (computed, isolated molecules, 298.15 K)

## C7H4ClN3O (±0.01 eV)

{"isomer": "C#CO/N=C\\c1nnccc1Cl", "enthalpy_above_the_lowest_of_these_ev": 0.098}
{"isomer": "C#CO/N=C/c1nnccc1Cl", "enthalpy_above_the_lowest_of_these_ev": 0.000}

## C8H16FNO (±0.009 eV)

{"isomer": "CCO[C@H]1CC[C@H](NC)[C@@H]1F", "enthalpy_above_the_lowest_of_these_ev": 0.000}
{"isomer": "CCO[C@H]1CC[C@@H](NC)[C@H]1F", "enthalpy_above_the_lowest_of_these_ev": 0.066}
{"isomer": "CCO[C@H]1CC[C@H](NC)[C@H]1F", "enthalpy_above_the_lowest_of_these_ev": 0.063}
{"isomer": "CCO[C@H]1CC[C@@H](NC)[C@@H]1F", "enthalpy_above_the_lowest_of_these_ev": 0.006}

## C5H2FNO2 (±0.018 eV)

{"isomer": "C#Cc1oc(F)nc1O", "enthalpy_above_the_lowest_of_these_ev": 0.819}
{"isomer": "N#Cc1cc(F)c(O)o1", "enthalpy_above_the_lowest_of_these_ev": 0.000}

## C7H12O3S (±0.009 eV)

{"isomer": "CC(=O)[C@H]1CC[C@@H]1S(C)(=O)=O", "enthalpy_above_the_lowest_of_these_ev": 0.000}
{"isomer": "CC(=O)[C@H]1CC[C@H]1S(C)(=O)=O", "enthalpy_above_the_lowest_of_these_ev": 0.072}

## C5H10F2O2 (±0.018 eV)

{"isomer": "O[C@H](CF)[C@H](O)CCF", "enthalpy_above_the_lowest_of_these_ev": 0.812}
{"isomer": "COCC[C@H](O)C(F)F", "enthalpy_above_the_lowest_of_these_ev": 0.981}
{"isomer": "CO[C@](O)(CF)CCF", "enthalpy_above_the_lowest_of_these_ev": 0.972}
{"isomer": "OCC[C@H](O)CC(F)F", "enthalpy_above_the_lowest_of_these_ev": 0.547}
{"isomer": "CCC(O)(O)CC(F)F", "enthalpy_above_the_lowest_of_these_ev": 0.000}

## C9H18N2O2 (±0.01 eV)

{"isomer": "ONCN[C@H]1C[C@@H]2CCCO[C@H]2C1", "enthalpy_above_the_lowest_of_these_ev": 0.076}
{"isomer": "ONCN[C@H]1C[C@H]2CCCO[C@H]2C1", "enthalpy_above_the_lowest_of_these_ev": 0.118}
{"isomer": "ONCN[C@H]1C[C@@H]2CCCO[C@@H]2C1", "enthalpy_above_the_lowest_of_these_ev": 0.000}
{"isomer": "ONCN[C@H]1C[C@H]2CCCO[C@@H]2C1", "enthalpy_above_the_lowest_of_these_ev": 0.145}

## C11H15N6O2P (±0.013 eV)

{"isomer": "C[P@](CNO)c1cc(C[C@@H]2Cc3nc[nH]c3O2)nnn1", "enthalpy_above_the_lowest_of_these_ev": 0.000}
{"isomer": "C[P@](CNO)c1cc(C[C@H]2Cc3nc[nH]c3O2)nnn1", "enthalpy_above_the_lowest_of_these_ev": 0.073}

## C8H12O3 (±0.02 eV)

{"isomer": "CC#C[C@H](COC)OC(C)=O", "enthalpy_above_the_lowest_of_these_ev": 0.000}
{"isomer": "C#CCC(=O)C[C@H](O)COC", "enthalpy_above_the_lowest_of_these_ev": 0.544}